# Enthalpies of isomers of C12H13NO (calculated, isolated molecules, 298.15 K, ±3 kJ/mol)

| isomer | ΔH relative to the lowest isomer listed (kJ/mol) |
| --- | --- |
| CN(C)c1cccc(-c2ccco2)c1 | 137 |
| N#C[C@H]1CO[C@H](Cc2ccccc2)C1 | 92 |
| COc1ccc(-c2ccc(C)[nH]2)cc1 | 82 |
| CCc1ccc2ccc(CO)nc2c1 | 16 |
| CC(C)c1ccc2ccc(O)cc2n1 | 0 |